**Bonds broken and formed (calculated, isolated molecules, 298.15 K, bond dissociation enthalpies in kcal/mol, ±0.5 kcal/mol)**

Nc1ccncc1CO + N (ammonia) -> NCO + Nc1ccncc1: ΔH 8.4 kcal/mol
  broken: C-C in Nc1ccncc1CO 103.0, N-H in N (ammonia) 107.2
  formed: C-N in NCO 88.1, C-H in Nc1ccncc1 113.7

CC1CCCC(C)O1 + S (hydrogen sulfide) -> CS (methanethiol) + CC1CCCCO1: ΔH 9.2 kcal/mol
  broken: C-C in CC1CCCC(C)O1 88.7, S-H in S (hydrogen sulfide) 90.9
  formed: C-S in CS (methanethiol) 74.4, C-H in CC1CCCCO1 96.0